# Calculated geometry and vibrations (gas phase, Å, at the energy minimum)

## C1COC[C@H](CO[C@H]2CCC[C@@H]3CNCO[C@H]32)C1, C14H25NO3

43
C1COC[C@H](CO[C@H]2CCC[C@@H]3CNCO[C@H]32)C1
C 3.421 0.959 -2.137
C 3.613 -0.506 -1.730
O 2.689 -1.333 -2.412
C 1.374 -1.141 -1.907
C 1.060 0.337 -1.624
C -0.408 0.626 -1.855
O -1.214 -0.291 -1.122
C -2.145 0.273 -0.215
C -3.226 -0.774 0.019
C -2.656 -2.018 0.696
C -1.958 -1.660 2.006
C -0.888 -0.598 1.785
C -0.198 -0.163 3.073
N 0.705 0.968 2.868
C 0.037 2.032 2.178
O -0.545 1.655 0.933
C -1.506 0.628 1.121
C 1.954 1.201 -2.504
H 4.064 1.203 -2.982
H 3.715 1.605 -1.307
H 4.606 -0.867 -1.988
H 3.482 -0.629 -0.648
H 1.237 -1.740 -1.001
H 0.702 -1.529 -2.673
H 1.274 0.566 -0.577
H -0.637 1.652 -1.566
H -0.642 0.499 -2.918
H -2.578 1.180 -0.651
H -3.676 -1.029 -0.940
H -4.007 -0.336 0.645
H -1.938 -2.489 0.022
H -3.453 -2.740 0.877
H -1.511 -2.548 2.457
H -2.695 -1.279 2.722
H -0.132 -0.989 1.096
H -0.953 0.147 3.802
H 0.359 -0.989 3.516
H 1.509 0.671 2.327
H 0.739 2.829 1.950
H -0.755 2.414 2.832
H -2.305 1.013 1.777
H 1.786 0.933 -3.549
H 1.698 2.256 -2.395

Frequencies (harmonic, cm-1): 21, 32, 47, 87, 112, 114, 155, 170, 218, 231, 253, 290, 304, 315, 337, 378, 388, 410, 412, 441, 479, 484, 513, 524, 589, 637, 643, 708, 782, 800, 821, 854, 860, 876, 898, 901, 918, 928, 942, 960, 974, 1003, 1012, 1020, 1026, 1056, 1058, 1069, 1081, 1097, 1119, 1124, 1133, 1140, 1143, 1158, 1175, 1185, 1190, 1212, 1221, 1240, 1255, 1270, 1274, 1282, 1302, 1311, 1318, 1320, 1329, 1343, 1357, 1360, 1365, 1368, 1372, 1378, 1387, 1390, 1393, 1404, 1408, 1412, 1416, 1418, 1436, 1482, 1488, 1489, 1494, 1499, 1501, 1503, 1504, 1508, 1511, 1519, 2932, 2981, 3001, 3002, 3005, 3006, 3011, 3015, 3032, 3035, 3036, 3040, 3045, 3046, 3066, 3078, 3084, 3087, 3088, 3091, 3094, 3098, 3111, 3129, 3516
Zero-point energy: 244.8 kcal/mol
Entropy at 298.15 K (vibrations below 60 cm^-1 counted as 60): 536.3 J/(mol K)
Rotational constants (GHz): 0.612, 0.289, 0.250

## C1COC[C@H](CO[C@H]2CCC[C@@H]3CNCO[C@@H]32)C1, C14H25NO3

43
C1COC[C@H](CO[C@H]2CCC[C@@H]3CNCO[C@@H]32)C1
C -3.100 3.119 -1.312
C -2.151 4.003 -0.521
O -1.073 3.256 0.014
C -1.535 2.276 0.928
C -2.434 1.250 0.250
C -1.640 0.398 -0.724
O -0.692 -0.336 0.023
C 0.159 -1.156 -0.766
C 1.218 -0.350 -1.507
C 2.115 0.399 -0.529
C 2.781 -0.576 0.437
C 1.754 -1.421 1.189
C 2.408 -2.496 2.060
N 2.983 -3.591 1.279
C 2.032 -4.098 0.333
O 1.482 -3.111 -0.534
C 0.797 -2.120 0.221
C -3.596 1.970 -0.437
H -3.940 3.715 -1.672
H -2.576 2.735 -2.189
H -1.708 4.775 -1.147
H -2.695 4.493 0.299
H -2.085 2.767 1.742
H -0.650 1.798 1.341
H -2.825 0.581 1.021
H -1.143 1.034 -1.461
H -2.308 -0.291 -1.257
H -0.443 -1.736 -1.476
H 1.811 -1.052 -2.097
H 0.745 0.339 -2.208
H 2.872 0.964 -1.074
H 1.517 1.123 0.029
H 3.445 -1.233 -0.132
H 3.401 -0.040 1.159
H 1.153 -0.763 1.823
H 1.656 -2.930 2.724
H 3.188 -2.066 2.688
H 3.810 -3.274 0.790
H 2.504 -4.834 -0.311
H 1.214 -4.565 0.892
H -0.007 -2.601 0.796
H -4.255 2.375 0.336
H -4.190 1.266 -1.023

Frequencies (harmonic, cm-1): 9, 27, 57, 84, 121, 145, 163, 184, 217, 237, 247, 279, 315, 338, 354, 366, 390, 419, 436, 450, 502, 516, 532, 556, 618, 669, 688, 710, 781, 812, 822, 859, 870, 879, 882, 890, 894, 920, 937, 949, 982, 993, 997, 1005, 1034, 1043, 1054, 1061, 1076, 1077, 1090, 1105, 1126, 1141, 1149, 1157, 1179, 1182, 1192, 1196, 1227, 1232, 1240, 1261, 1274, 1287, 1297, 1300, 1325, 1330, 1342, 1351, 1354, 1361, 1361, 1375, 1377, 1383, 1389, 1393, 1399, 1404, 1409, 1417, 1419, 1421, 1446, 1484, 1488, 1488, 1490, 1495, 1498, 1501, 1504, 1507, 1513, 1522, 2973, 2976, 2981, 2983, 3002, 3004, 3023, 3025, 3026, 3038, 3039, 3043, 3044, 3047, 3059, 3069, 3073, 3085, 3087, 3090, 3094, 3107, 3120, 3133, 3534
Zero-point energy: 245.1 kcal/mol
Entropy at 298.15 K (vibrations below 60 cm^-1 counted as 60): 530.8 J/(mol K)
Rotational constants (GHz): 1.066, 0.197, 0.190